## Computed hydrolysis of the C(=O)-N bond with O by substituent (isolated molecules, 298.15 K, machine-learned potential, ±2 kJ/mol)

substituent,molecule,product,reaction enthalpy (kJ/mol)
dimethylamino,CN(C)COC(=O)NCN,CN(C)COC(=O)O + NCN,35.7
tert-butyl,CC(C)(C)COC(=O)NCN,CC(C)(C)COC(=O)O + NCN,37.0
ethyl,CCCOC(=O)NCN,CCCOC(=O)O + NCN,37.2
methyl,CCOC(=O)NCN,CCOC(=O)O + NCN,37.4
isopropyl,CC(C)COC(=O)NCN,CC(C)COC(=O)O + NCN,38.0
cyclopropyl,NCNC(=O)OCC1CC1,NCN + O=C(O)OCC1CC1,38.3
methoxy,COCOC(=O)NCN,COCOC(=O)O + NCN,38.5
acetyl,CC(=O)COC(=O)NCN,CC(=O)COC(=O)O + NCN,43.3
formyl,NCNC(=O)OCC=O,NCN + O=CCOC(=O)O,43.5
trifluoromethyl,NCNC(=O)OCC(F)(F)F,NCN + O=C(O)OCC(F)(F)F,44.5
nitro,NCNC(=O)OC[N+](=O)[O-],NCN + O=C(O)OC[N+](=O)[O-],46.2
methylsulfonyl,CS(=O)(=O)COC(=O)NCN,CS(=O)(=O)COC(=O)O + NCN,47.0